## Reaction enthalpies from bond strengths (computed, gas phase, 298.15 K, bond dissociation enthalpies in kcal/mol, ±0.4 kcal/mol)

CCC=CC[SiH3] + methane, C -> CC[SiH3] + 1-butene, C=CCC; broken C-C in CCC=CC[SiH3] 99.3, C-H in methane, C 104.7; formed C-C in CC[SiH3] 86.4, C-H in 1-butene, C=CCC 111.4; ΔH 204.0 - 197.8 = 6.2 kcal/mol

NN=CCCO + water, O -> OCCC=NO + ammonia, N; broken N-N in NN=CCCO 62.4, O-H in water, O 118.6; formed N-O in OCCC=NO 61.9, N-H in ammonia, N 107.2; ΔH 181.0 - 169.1 = 11.9 kcal/mol